## Conformers, calculated (gas phase, atoms numbered as in the SMILES, hydrogens last, machine-learned potential, ±0.004 eV)

### C[Si](C)(C)C[C@@H](c1cnoc1)[C@H]1CCCC[C@H]1S(C)(=O)=O

conformer	shape	ΔE (eV)
1	C1-Si2-C5-C6 46°; Si2-C5-C6-C7 59°; C5-C6-C7-C8 56°; C5-C6-C12-C13 50°; C16-C17-S18-C19 -49°; C6 on C12 equatorial; S18 on C17 axial	0.000
2	C1-Si2-C5-C6 163°; Si2-C5-C6-C7 58°; C5-C6-C7-C8 -120°; C5-C6-C12-C13 50°; C16-C17-S18-C19 -49°; C6 on C12 equatorial; S18 on C17 axial	0.039
3	C1-Si2-C5-C6 155°; Si2-C5-C6-C7 69°; C5-C6-C7-C8 53°; C5-C6-C12-C13 -37°; C16-C17-S18-C19 -47°; C6 on C12 equatorial; S18 on C17 axial	0.116
4	C1-Si2-C5-C6 85°; Si2-C5-C6-C7 -63°; C5-C6-C7-C8 74°; C5-C6-C12-C13 48°; C16-C17-S18-C19 -49°; C6 on C12 equatorial; S18 on C17 axial	0.130
5	C1-Si2-C5-C6 160°; Si2-C5-C6-C7 62°; C5-C6-C7-C8 60°; C5-C6-C12-C13 23°; C16-C17-S18-C19 -179°; C6 on C12 axial; S18 on C17 equatorial	0.130

### C[Si](C)(C)C[C@@H](c1nnno1)[C@@H]1Cc2csnc2C1

conformer	shape	ΔE (eV)
1	C1-Si2-C5-C6 -62°; Si2-C5-C6-C7 67°; C5-C6-C7-N8 53°; C5-C6-C12-C13 -176°	0.000
2	C1-Si2-C5-C6 -77°; Si2-C5-C6-C7 58°; C5-C6-C7-N8 -117°; C5-C6-C12-C13 -177°	0.013
3	C1-Si2-C5-C6 175°; Si2-C5-C6-C7 66°; C5-C6-C7-N8 -135°; C5-C6-C12-C13 -67°	0.019
4	C1-Si2-C5-C6 69°; Si2-C5-C6-C7 72°; C5-C6-C7-N8 44°; C5-C6-C12-C13 -56°	0.028
5	C1-Si2-C5-C6 -63°; Si2-C5-C6-C7 65°; C5-C6-C7-N8 -134°; C5-C6-C12-C13 65°	0.039

### C[Si](C)(C)C[C@@H](c1nnno1)[C@H]1Cc2csnc2C1

conformer	shape	ΔE (eV)
1	C1-Si2-C5-C6 -72°; Si2-C5-C6-C7 58°; C5-C6-C7-N8 -119°; C5-C6-C12-C13 62°	0.000
2	C1-Si2-C5-C6 -65°; Si2-C5-C6-C7 66°; C5-C6-C7-N8 -134°; C5-C6-C12-C13 177°	0.015
3	C1-Si2-C5-C6 -60°; Si2-C5-C6-C7 69°; C5-C6-C7-N8 44°; C5-C6-C12-C13 -56°	0.034
4	C1-Si2-C5-C6 -65°; Si2-C5-C6-C7 65°; C5-C6-C7-N8 -131°; C5-C6-C12-C13 177°	0.039
5	C1-Si2-C5-C6 -71°; Si2-C5-C6-C7 -62°; C5-C6-C7-N8 120°; C5-C6-C12-C13 53°	0.061